**Conformers of CP(C)/C=C/[C@H]1C[C@@H]1c1ccccc1 (calculated, isolated molecules, atoms numbered as in the SMILES, hydrogens last, from a machine-learned potential, ±0.4 kJ/mol)**

{"conformer": "1", "shape": "C1-P2-C4-C5 132°; C4-C5-C6-C7 148°; C7-C8-C9-C10 -125°", "delta_e_kj_per_mol": 0.0}
{"conformer": "2", "shape": "C1-P2-C4-C5 128°; C4-C5-C6-C7 -20°; C7-C8-C9-C10 150°", "delta_e_kj_per_mol": 1.4}
{"conformer": "3", "shape": "C1-P2-C4-C5 125°; C4-C5-C6-C7 -23°; C7-C8-C9-C10 151°", "delta_e_kj_per_mol": 1.5}
{"conformer": "4", "shape": "C1-P2-C4-C5 130°; C4-C5-C6-C7 14°; C7-C8-C9-C10 -112°", "delta_e_kj_per_mol": 6.2}
{"conformer": "5", "shape": "C1-P2-C4-C5 18°; C4-C5-C6-C7 19°; C7-C8-C9-C10 -136°", "delta_e_kj_per_mol": 8.2}